**Bonds broken and formed, computed (isolated molecules, 298.15 K, bond dissociation enthalpies in kJ/mol, from a machine-learned potential, ±2 kJ/mol)**

Cc1cc([N+](=O)[O-])n[nH]1 + N (ammonia) -> NCc1cc([N+](=O)[O-])n[nH]1 + [H][H] (hydrogen): ΔH 75.7 kJ/mol
  broken: C-H in Cc1cc([N+](=O)[O-])n[nH]1 380.4, N-H in N (ammonia) 448.6
  formed: C-N in NCc1cc([N+](=O)[O-])n[nH]1 317.9, H-H in [H][H] (hydrogen) 435.4